Enthalpies of homolysis (calculated, gas phase, 298.15 K, machine-learned potential, ±2 kJ/mol):

**CC(=NO)c1ccc(Cl)cc1**

bond,radicals formed,enthalpy of homolysis (kJ/mol)
C-H,CC(=NO)c1c[c]c(Cl)cc1 + [H],478.3
C-H,CC(=NO)c1[c]cc(Cl)cc1 + [H],468.0
C-C,C[C]=NO + Clc1cc[c]cc1,462.0
C-Cl,CC(=NO)c1cc[c]cc1 + [Cl],406.7
C-C,[CH3] + ON=[C]c1ccc(Cl)cc1,399.6
C-H,[CH2]C(=NO)c1ccc(Cl)cc1 + [H],375.3
O-H,CC(=N[O])c1ccc(Cl)cc1 + [H],349.9
N-O,CC(=[N])c1ccc(Cl)cc1 + [OH],261.7

**CC(=O)C(O)C(=O)OCC(C)(C)C**

bond,radicals formed,enthalpy of homolysis (kJ/mol)
O-H,CC(=O)C([O])C(=O)OCC(C)(C)C + [H],453.0
C-H,[CH2]C(C)(C)COC(=O)C(O)C(C)=O + [H],429.8
C-H,CC(=O)C(O)C(=O)O[CH]C(C)(C)C + [H],415.2
C-O,CC(=O)C(O)[C]=O + CC(C)(C)C[O],414.9
C-H,[CH2]C(=O)C(O)C(=O)OCC(C)(C)C + [H],401.6
C-O,CC(=O)C(O)C([O])=O + [CH2]C(C)(C)C,386.7
C-C,[CH2]OC(=O)C(O)C(C)=O + C[C](C)C,370.9
C-C,C[C](C)COC(=O)C(O)C(C)=O + [CH3],368.1
C-O,CC(=O)[CH]C(=O)OCC(C)(C)C + [OH],366.7
C-C,[CH3] + CC(C)(C)COC(=O)C(O)[C]=O,362.3
C-H,CC(=O)[C](O)C(=O)OCC(C)(C)C + [H],324.1
C-C,CC(=O)[CH]O + CC(C)(C)CO[C]=O,300.8
C-C,C[C]=O + CC(C)(C)COC(=O)[CH]O,282.2

**CC(C)(C)c1cscc1C1CC1**

bond,radicals formed,enthalpy of homolysis (kJ/mol)
C-H,CC(C)(C)c1cs[c]c1C1CC1 + [H],488.2
C-H,CC(C)(C)c1[c]scc1C1CC1 + [H],486.1
C-C,CC(C)(C)c1[c]csc1 + [CH]1CC1,466.7
C-H,CC(C)(C)c1cscc1C1[CH]C1 + [H],453.5
C-H,[CH2]C(C)(C)c1cscc1C1CC1 + [H],421.8
C-C,C[C](C)C + [c]1cscc1C1CC1,415.1
C-H,CC(C)(C)c1cscc1[C]1CC1 + [H],406.3
C-C,[CH3] + C[C](C)c1cscc1C1CC1,321.9

**CC(=O)OCC(=O)NCC(C)C**

bond,radicals formed,enthalpy of homolysis (kJ/mol)
N-H,CC(=O)OCC(=O)[N]CC(C)C + [H],450.8
C-H,[CH2]C(C)CNC(=O)COC(C)=O + [H],425.7
C-H,[CH2]C(=O)OCC(=O)NCC(C)C + [H],411.7
C-N,CC(=O)OC[C]=O + CC(C)C[NH],410.7
C-N,CC(=O)OCC([NH])=O + [CH2]C(C)C,410.2
C-O,C[C]=O + CC(C)CNC(=O)C[O],408.6
C-H,C[C](C)CNC(=O)COC(C)=O + [H],407.7
C-C,[CH3] + CC(C)CNC(=O)CO[C]=O,396.1
C-H,CC(=O)OCC(=O)N[CH]C(C)C + [H],391.7
C-H,CC(=O)O[CH]C(=O)NCC(C)C + [H],388.5
C-C,C[CH]CNC(=O)COC(C)=O + [CH3],374.0
C-C,[CH2]OC(C)=O + CC(C)CN[C]=O,361.0
C-O,CC([O])=O + [CH2]C(=O)NCC(C)C,353.1
C-C,[CH2]NC(=O)COC(C)=O + C[CH]C,343.4

**CC(CCN)C1CC1**

bond,radicals formed,enthalpy of homolysis (kJ/mol)
C-H,CC(CCN)C1[CH]C1 + [H],457.4
C-H,CC(CCN)[C]1CC1 + [H],446.7
C-H,[CH2]C(CCN)C1CC1 + [H],426.4
N-H,CC(CC[NH])C1CC1 + [H],418.7
C-H,CC([CH]CN)C1CC1 + [H],417.8
C-C,C[CH]CCN + [CH]1CC1,406.5
C-H,C[C](CCN)C1CC1 + [H],401.2
C-H,CC(C[CH]N)C1CC1 + [H],385.8
C-C,C[CH]C1CC1 + [CH2]CN,362.1
C-C,[CH3] + NCC[CH]C1CC1,361.1
C-N,[CH2]CC(C)C1CC1 + [NH2],357.1
C-C,[CH2]C(C)C1CC1 + [CH2]N,343.5

**CS(=O)(=O)OC1CCCC1C#N**

bond,radicals formed,enthalpy of homolysis (kJ/mol)
C-C,CS(=O)(=O)OC1[CH]CCC1 + [C]#N,490.9
C-H,[CH2]S(=O)(=O)OC1CCCC1C#N + [H],436.8
C-H,CS(=O)(=O)O[C]1CCCC1C#N + [H],413.3
C-H,CS(=O)(=O)OC1[CH]CCC1C#N + [H],411.7
C-H,CS(=O)(=O)OC1CC[CH]C1C#N + [H],411.5
C-H,CS(=O)(=O)OC1C[CH]CC1C#N + [H],409.6
C-H,CS(=O)(=O)OC1CCC[C]1C#N + [H],378.1
C-O,CS([O])(=O)=O + N#CC1[CH]CCC1,365.7
O-S,C[S](=O)=O + N#CC1CCCC1[O],339.3
C-S,[CH3] + N#CC1CCCC1O[S](=O)=O,333.7